## Enthalpies of isomers, computed (gas phase, 298.15 K, ±0.2 kcal/mol)

### C10H13NO4

isomer: ΔH relative to the lowest isomer listed (kcal/mol)
- COC(=O)[C@H](O)[C@@H](O)Cc1ccncc1: 0.0
- COC(=O)[C@H](O)[C@H](O)Cc1ccncc1: 0.3

### C9H13N3O4S

- O=[N+]([O-])[C@H]1C[C@H]2[C@@H]3C[C@H]([N+](=O)[O-])N[C@@H]3S[C@H]2C1: 0.0
- O=[N+]([O-])[C@H]1C[C@H]2[C@@H]3C[C@@H]([N+](=O)[O-])N[C@H]3S[C@@H]2C1: 21.9
- O=[N+]([O-])[C@H]1C[C@H]2[C@H]3C[C@@H]([N+](=O)[O-])N[C@@H]3S[C@@H]2C1: 27.1
- O=[N+]([O-])[C@H]1C[C@H]2[C@H]3C[C@H]([N+](=O)[O-])N[C@@H]3S[C@@H]2C1: 28.9

### C14H16O

- C(=C\C1CCC1)/c1cccc([C@H]2CO2)c1: 0.0
- C(=C/C1CCC1)/c1cccc([C@H]2CO2)c1: 1.7